Reaction energies, calculated (isolated molecules, 298.15 K, machine-learned potential, ±3 kJ/mol)

reaction: type; heat of reaction (kJ/mol); ΔG (kJ/mol)
- CC(=O)OCCc1cccc(CN)c1 + C (methane) ⇌ CCOC(C)=O (ethyl acetate) + Cc1cccc(CN)c1: exchange of groups with methane; 15.0; -4.4